Tautomers, calculated (isolated molecules, 298.15 K, from a machine-learned potential, ±0.4 kcal/mol)

tautomer A       tautomer B       ΔH (A to B) (kcal/mol)  ΔG (A to B) (kcal/mol)
CC(=O)NC(O)CC=O  C=C(O)NC(O)CC=O  25.9                    27.0
CC(=O)NC(O)CC=O  CC(=O)NC(O)C=CO  5.7                     6.2
CC(=O)NC(O)CC=O  CC(O)=NC(O)C=CO  16.3                    17.5
CC(=O)NC(O)CC=O  C=C(O)NC(O)C=CO  32.8                    33.4